Calculated forces (±0.009 eV/Å), one bond to hydrogen stretched or pressed. Atoms in the order of the SMILES, hydrogens last

molecule,bond,relaxed length (Å),length (Å),"force on H, away from its neighbour (eV/Å)",energy above the relaxed shape (eV)
C=CN[C@@H](C=C)C(C)C,C6–H17,1.080,1.403,-4.786,1.046
CCC(Br)Br,C1–H6,1.088,1.306,-3.975,0.528
CP(C)c1cc(Cc2ccccc2)n[nH]1,C3–H19,1.090,0.960,6.318,0.361
C=C(CCl)CO/C=C/[N+](=O)[O-],C7–H18,1.080,1.404,-4.941,1.076
CC(C)c1cccc(-c2ccccc2)c1,C13–H29,1.081,0.952,6.631,0.377
COC,C3–H8,1.094,1.313,-3.731,0.503
C[Si](C)(C)[C@@H]1C[C@@H]1CF,C3–H14,1.092,1.310,-3.915,0.524
CS(=O)(=O)C[C@@](N)(C#N)[C@@H]1CO1,C1–H14,1.087,0.956,6.523,0.374